# Reaction enthalpies from bond strengths, computed (isolated molecules, 298.15 K, bond dissociation enthalpies in kJ/mol, machine-learned potential, ±2 kJ/mol)

CC(CC(=O)O)CC(=O)O + chloromethane, CCl -> CCC(C)CC(=O)O + O=C(O)Cl; broken C-C in CC(CC(=O)O)CC(=O)O 391.2, C-Cl in chloromethane, CCl 349.7; formed C-C in CCC(C)CC(=O)O 374.3, C-Cl in O=C(O)Cl 352.0; ΔH 740.9 - 726.3 = 14.6 kJ/mol